**Reaction enthalpies from bond strengths (computed, isolated molecules, 298.15 K, bond dissociation enthalpies in kJ/mol, machine-learned potential, ±2 kJ/mol)**

CN(C)C(N)CCCO + ClCl (chlorine) → CN(C)C(N)CCCl + OCCl; broken C-C in CN(C)C(N)CCCO 371.6, Cl-Cl in ClCl (chlorine) 242.0; formed C-Cl in CN(C)C(N)CCCl 356.7, C-Cl in OCCl 348.1; ΔH 613.6 - 704.8 = -91.2 kJ/mol

CN(C)CC(N)C(N)=O + Br (hydrogen bromide) → NBr + CN(C)CCC(N)=O; broken N-C in CN(C)CC(N)C(N)=O 346.7, Br-H in Br (hydrogen bromide) 364.7; formed N-Br in NBr 217.8, C-H in CN(C)CCC(N)=O 398.0; ΔH 711.4 - 615.8 = 95.6 kJ/mol